Reaction energies, computed (gas phase, 298.15 K, ±2 to 5 kJ/mol)

reaction	type	heat of reaction (kJ/mol)	Gibbs energy of reaction (kJ/mol)
O=COC(F)(F)F + OO → O=C(O)OC(F)(F)F + O	oxidation of the C(=O)-H group with hydrogen peroxide	-339	-334
C#CC1CCN(C#N)CC1 + O → C#CC1CCN(C(N)=O)CC1	addition of water to the C≡N bond	-123	-73
Nc1cccnc1C(=O)O + C → Cc1ncccc1N + O=CO	exchange of groups with methane	58	47
N#CCNS(=O)(=O)c1cccc(F)c1 + ClCl → N#CC(Cl)NS(=O)(=O)c1cccc(F)c1 + Cl	chlorination of a saturated carbon	-101	-98
N#CC(N)(CC(N)=O)C(F)F + C → CC(N)(C#N)C(F)F + CC(N)=O	exchange of groups with methane	11	-5
COc1cccc(NC(=O)CC(=O)O)c1 + ClCl → COc1cccc(NC(=O)CC(=O)O)c1Cl + Cl	chlorination of the aromatic ring	-112	-109
CCOc1c(N(O)C(=O)C2(CC)CCCO2)n[nH]c1C(F)(F)F + ClCl → CCC1(C(=O)N(O)c2n[nH]c(C(F)(F)F)c2OCCCl)CCCO1 + Cl	chlorination of a saturated carbon	-110	-109
CSc1cnc(C)nc1 + ClCl → CSc1cnc(CCl)nc1 + Cl	chlorination of a saturated carbon	-107	-103